Bond lengths and angles of CC(=O)OOCCC#N (computed, isolated molecules, atoms numbered as in the SMILES, hydrogens last)

bond	length (Å)
C1-C2	1.497
C2=O3	1.193
C2-O4	1.376
O4-O5	1.442
O5-C6	1.414
C6-C7	1.528
C7-C8	1.462
C8#N9	1.156
C1-H10	1.086
C1-H11	1.089
C1-H12	1.084
C6-H13	1.090
C6-H14	1.089
C7-H15	1.089
C7-H16	1.090

angle	value (degrees)
C1-C2-O3	127.6
C1-C2-O4	108.2
O3-C2-O4	124.2
C2-O4-O5	110.7
O4-O5-C6	107.0
O5-C6-C7	113.9
C6-C7-C8	113.3
C7-C8-N9	179.1